A relaxed molecule: calculated positions (Å); atoms in the order of the SMILES, hydrogens last

**O=C(/C=C(\O)c1cccs1)CO**

atom x y z
O1 -1.158 2.392 -0.981
C2 -1.555 1.216 -1.011
C3 -0.808 0.124 -0.462
C4 0.399 0.340 0.141
O5 0.932 1.551 0.241
C6 1.214 -0.707 0.734
C7 2.419 -0.533 1.370
C8 2.965 -1.751 1.842
C9 2.166 -2.823 1.555
S10 0.753 -2.364 0.713
C11 -2.893 0.933 -1.655
O12 -3.486 2.102 -2.139
H13 -1.211 -0.877 -0.521
H14 0.291 2.170 -0.188
H15 2.875 0.437 1.484
H16 3.902 -1.832 2.370
H17 2.334 -3.860 1.793
H18 -3.534 0.456 -0.906
H19 -2.741 0.212 -2.462
H20 -2.868 2.814 -1.923

Bonds of each atom but hydrogen, with their lengths:
O1: C2 1.242
C2: O1 1.242, C3 1.432, C11 1.512
C3: C2 1.432, C4 1.366, H13 1.081
C4: C3 1.366, O5 1.327, C6 1.453
O5: C4 1.327, H14 0.989
C6: C4 1.453, C7 1.374, S10 1.720
C7: C6 1.374, C8 1.416, H15 1.078
C8: C7 1.416, C9 1.367, H16 1.079
C9: C8 1.367, S10 1.708, H17 1.077
S10: C6 1.720, C9 1.708
C11: C2 1.512, O12 1.397, H18 1.095, H19 1.093
O12: C11 1.397, H20 0.967

C3=C4 Z: C2 and O5 on the same side